## Computed geometry and vibrations (gas phase, Å, at the energy minimum)

### O=C[C@H](CCl)c1ccc([N+](=O)[O-])cc1, C9H8ClNO3

22
C9H8ClNO3
C -1.305 -1.709 -0.924
H 1.602 0.126 2.663
C -1.788 -0.784 -0.012
O 0.958 2.013 2.932
H 2.402 0.907 0.428
C 0.892 -0.799 -0.782
N -2.233 -2.701 -1.486
C 1.382 1.175 0.717
O -3.401 -2.645 -1.132
H 0.350 -2.474 -2.036
C 1.315 1.100 2.230
C 1.083 2.589 0.248
C 0.440 0.146 0.136
H 0.054 2.864 0.456
C 0.021 -1.736 -1.322
H -1.263 0.870 1.235
H -2.829 -0.803 0.270
Cl 1.330 2.729 -1.511
H 1.929 -0.795 -1.088
O -1.777 -3.519 -2.270
H 1.742 3.303 0.729
C -0.903 0.143 0.518

Vibrational wavenumbers, cm⁻¹: 30, 43, 58, 62, 101, 150, 171, 196, 260, 274, 326, 381, 417, 442, 528, 533, 616, 637, 651, 706, 762, 770, 830, 852, 869, 871, 885, 971, 986, 998, 1025, 1036, 1103, 1122, 1134, 1190, 1201, 1221, 1262, 1305, 1340, 1347, 1359, 1386, 1415, 1451, 1490, 1535, 1588, 1650, 1657, 1773, 2948, 3046, 3106, 3170, 3179, 3194, 3236, 3236
Zero-point energy: 100.2 kcal/mol
Entropy at 298.15 K (vibrations below 60 cm^-1 counted as 60): 481.7 J/(mol K)
Rotational constants (GHz): 1.113, 0.312, 0.275

### O=C[C@H](CF)C1CC1, C6H9FO

17
C6H9FO
C 0.001 -0.262 -0.728
C 0.229 0.360 0.630
O 2.118 1.805 0.988
H -1.898 -1.222 -0.136
H -1.729 1.047 -1.204
C 1.051 1.612 0.456
C -1.219 -1.101 -0.965
H 1.123 -0.075 2.549
C 0.887 -0.581 1.615
C -1.111 0.256 -1.601
H 0.906 -0.572 -1.235
H -0.745 0.666 1.030
H 1.801 -1.007 1.203
F 0.018 -1.626 1.900
H -0.938 0.307 -2.665
H -1.117 -1.966 -1.602
H 0.620 2.359 -0.234

Vibrational wavenumbers, cm⁻¹: 73, 83, 105, 184, 197, 293, 342, 366, 496, 688, 752, 803, 835, 898, 931, 952, 1004, 1053, 1061, 1075, 1082, 1137, 1162, 1201, 1203, 1227, 1268, 1294, 1322, 1408, 1425, 1438, 1477, 1516, 1521, 1772, 2942, 3018, 3074, 3133, 3146, 3153, 3159, 3234, 3251
Zero-point energy: 88.3 kcal/mol
Entropy at 298.15 K (vibrations below 60 cm^-1 counted as 60): 381.0 J/(mol K)
Rotational constants (GHz): 2.431, 1.748, 1.084

### O=C[C@H](CF)[C@H]1CO1, C5H7FO2

15
C5H7FO2
H 0.330 0.265 -2.111
H 1.093 1.043 1.923
O 0.464 -0.991 1.840
H -0.950 0.814 0.615
C -0.157 0.905 -1.377
C 0.650 -0.557 0.492
F 0.735 1.909 -1.025
H -1.028 1.366 -1.835
H 2.435 -0.201 1.731
H 1.160 -1.279 -0.139
H -1.905 -1.523 0.416
O -2.087 -1.052 -1.533
C 1.398 0.064 1.578
C -1.601 -0.897 -0.439
C -0.537 0.132 -0.134

Vibrational wavenumbers, cm⁻¹: 67, 84, 103, 181, 197, 306, 342, 387, 524, 684, 779, 867, 905, 925, 978, 1054, 1075, 1097, 1155, 1160, 1172, 1196, 1254, 1281, 1303, 1322, 1410, 1432, 1454, 1521, 1536, 1771, 2967, 3041, 3078, 3122, 3125, 3141, 3222
Zero-point energy: 73.2 kcal/mol
Entropy at 298.15 K (vibrations below 60 cm^-1 counted as 60): 379.2 J/(mol K)
Rotational constants (GHz): 2.440, 1.789, 1.090

### O=C[C@H](CF)[C@@H]1CO1, C5H7FO2

15
C5H7FO2
C 0.441 1.054 -1.840
H -0.165 0.436 -2.491
H -0.424 -1.158 -0.649
F 0.735 -0.283 2.297
H 0.023 -2.022 1.590
H 1.528 -1.426 0.842
H -2.143 -0.819 1.245
C 0.496 0.745 -0.419
C -0.251 -0.427 0.150
H 0.618 2.067 -2.173
C -1.606 -0.028 0.690
O 1.583 0.394 -1.278
O -2.096 1.062 0.538
H 0.712 1.546 0.277
C 0.549 -1.141 1.221

Vibrational wavenumbers, cm⁻¹: 63, 81, 117, 166, 205, 264, 340, 431, 628, 657, 777, 871, 898, 937, 955, 985, 1084, 1106, 1120, 1159, 1174, 1208, 1253, 1282, 1295, 1334, 1408, 1421, 1472, 1518, 1540, 1785, 2923, 3022, 3064, 3117, 3129, 3166, 3215
Zero-point energy: 73.1 kcal/mol
Entropy at 298.15 K (vibrations below 60 cm^-1 counted as 60): 378.4 J/(mol K)
Rotational constants (GHz): 2.508, 1.811, 1.214

### O=C[C@H](CF)CC(=O)O, C5H7FO3

16
C5H7FO3
H -0.983 1.141 0.399
H -0.126 -2.565 0.530
H 0.555 1.642 -0.284
H -1.667 1.472 -2.971
O -1.693 -1.327 0.736
C -0.712 0.604 -1.625
C 0.489 -0.435 0.294
H 1.231 -0.811 -0.413
H 0.509 0.277 2.336
H 1.602 -1.094 2.036
O -0.609 -0.413 -2.261
C -0.163 0.823 -0.244
C 1.191 -0.176 1.616
F 2.243 0.702 1.416
O -1.343 1.697 -2.090
C -0.525 -1.537 0.524

Vibrational wavenumbers, cm⁻¹: 16, 66, 80, 114, 161, 218, 272, 348, 439, 446, 511, 635, 651, 720, 869, 889, 933, 949, 1012, 1082, 1119, 1164, 1182, 1233, 1259, 1310, 1319, 1392, 1414, 1427, 1444, 1462, 1522, 1781, 1815, 2950, 3055, 3071, 3075, 3113, 3121, 3773
Zero-point energy: 76.4 kcal/mol
Entropy at 298.15 K (vibrations below 60 cm^-1 counted as 60): 408.0 J/(mol K)
Rotational constants (GHz): 2.180, 1.112, 0.852

### O=C[C@H](CF)COC(F)(F)F, C5H6F4O2

17
C5H6F4O2
C -1.862 0.460 0.585
C -1.007 -0.619 -0.041
C 0.118 0.001 -0.843
F 1.607 2.277 -1.408
H -0.273 0.648 -1.628
F 0.172 -2.620 0.351
O 0.887 0.790 0.081
H -1.349 -2.044 1.541
F 2.816 0.553 -1.001
H 0.747 -0.771 -1.280
F 2.568 2.069 0.510
H -1.645 -1.149 -0.757
C -0.517 -1.603 0.999
O -2.268 0.418 1.718
H -2.109 1.310 -0.077
C 1.952 1.409 -0.449
H 0.163 -1.127 1.701

Vibrational wavenumbers, cm⁻¹: 21, 43, 70, 105, 151, 160, 182, 239, 284, 430, 440, 448, 517, 619, 626, 660, 704, 831, 885, 913, 953, 1041, 1071, 1098, 1139, 1182, 1198, 1256, 1261, 1277, 1315, 1337, 1352, 1420, 1429, 1447, 1522, 1526, 1785, 2930, 3030, 3066, 3093, 3135, 3155
Zero-point energy: 73.4 kcal/mol
Entropy at 298.15 K (vibrations below 60 cm^-1 counted as 60): 439.9 J/(mol K)
Rotational constants (GHz): 1.600, 0.648, 0.542